Computed bonds broken and formed (gas phase, 298.15 K, bond dissociation enthalpies in kJ/mol, ±2 kJ/mol)

COC(=O)C1CCC(C(N)=O)C1 + hydrogen peroxide, OO -> NC(=O)C1CCC(C(=O)O)C1 + methyl hydroperoxide, COO: ΔH -11 kJ/mol
  broken: C-O in COC(=O)C1CCC(C(N)=O)C1 426, O-O in hydrogen peroxide, OO 210
  formed: C-O in NC(=O)C1CCC(C(=O)O)C1 463, O-O in methyl hydroperoxide, COO 184